Calculated positions (Å), relaxed molecules. Atoms in the order of the SMILES, hydrogens last

CSCN(C)/C=C/[S@@](C)=O:

atom x y z
C1 -0.733 -0.158 2.930
S2 -1.895 -1.390 2.312
C3 -2.133 -0.755 0.625
N4 -0.990 -0.833 -0.246
C5 -0.479 -2.149 -0.552
C6 -0.126 0.224 -0.280
C7 1.156 0.208 -0.688
S8 2.042 1.732 -0.628
C9 2.192 1.995 -2.401
O10 1.094 2.769 -0.143
H11 0.209 -0.198 2.389
H12 -1.159 0.841 2.859
H13 -0.556 -0.394 3.976
H14 -2.456 0.283 0.681
H15 -2.946 -1.354 0.215
H16 0.004 -2.131 -1.528
H17 -1.306 -2.854 -0.583
H18 0.243 -2.493 0.195
H19 -0.536 1.177 0.038
H20 1.715 -0.672 -0.972
H21 2.728 2.929 -2.547
H22 2.747 1.167 -2.840
H23 1.187 2.054 -2.814

N[C@@H](Cc1ccco1)c1ccncc1:

atom x y z
N1 -1.284 -0.805 -0.852
C2 -0.289 0.187 -0.465
C3 0.236 -0.170 0.935
C4 -0.827 -0.112 1.967
C5 -1.549 -1.056 2.624
C6 -2.471 -0.352 3.466
C7 -2.241 0.964 3.251
O8 -1.245 1.134 2.338
C9 0.856 0.196 -1.445
C10 1.298 -0.970 -2.063
C11 2.388 -0.905 -2.921
N12 3.055 0.219 -3.201
C13 2.624 1.332 -2.603
C14 1.544 1.372 -1.730
H15 -2.012 -0.850 -0.149
H16 -1.722 -0.543 -1.726
H17 -0.694 1.206 -0.414
H18 1.044 0.516 1.197
H19 0.644 -1.180 0.901
H20 -1.430 -2.120 2.524
H21 -3.197 -0.769 4.140
H22 -2.669 1.865 3.651
H23 0.789 -1.906 -1.884
H24 2.745 -1.801 -3.414
H25 3.166 2.238 -2.839
H26 1.241 2.311 -1.285